# Computed acidities (isolated molecules, 298.15 K, ±0.5 kcal/mol)

## C#CC1CCC(C)CC1

ion formed,atom,deprotonation enthalpy (kcal/mol)
[C-]#CC1CCC(C)CC1,C,378.9

## O=C1OCC(c2ccco2)C1c1ccccc1

ion formed,atom,deprotonation enthalpy (kcal/mol)
O=C1OCC(c2ccco2)[C-]1c1ccccc1,C,345.9

## CC(=O)Oc1cccc(C(=O)NCC(C)C)c1

ion formed,atom,deprotonation enthalpy (kcal/mol)
CC(=O)Oc1cccc(C(=O)[N-]CC(C)C)c1,N,350.0
[CH2-]C(=O)Oc1cccc(C(=O)NCC(C)C)c1,C,355.5

## CC(C)CC=CC(N)=O

ion formed,atom,deprotonation enthalpy (kcal/mol)
CC(C)CC=CC([NH-])=O,N,357.1

## C=C(C)C(=N)CC(N)=O

ion formed,atom,deprotonation enthalpy (kcal/mol)
C=C(C)C(=N)[CH-]C(N)=O,C,352.1
C=C(C)C(=N)CC([NH-])=O,N,354.7

## C#CCNC(=O)C(CCl)Cc1ccccc1

ion formed,atom,deprotonation enthalpy (kcal/mol)
C#CC[N-]C(=O)C(CCl)Cc1ccccc1,N,343.3
[C-]#CCNC(=O)C(CCl)Cc1ccccc1,C,367.2

## C#CCC(=O)N(c1ccccc1)C(F)F

ion formed,atom,deprotonation enthalpy (kcal/mol)
C#C[CH-]C(=O)N(c1ccccc1)C(F)F,C,343.5
[C-]#CCC(=O)N(c1ccccc1)C(F)F,C,367.0

## CC(=O)NC1CC(C#N)CO1

ion formed,atom,deprotonation enthalpy (kcal/mol)
CC(=O)[N-]C1CC(C#N)CO1,N,344.7
CC(=O)NC1C[C-](C#N)CO1,C,357.5
[CH2-]C(=O)NC1CC(C#N)CO1,C,363.8

## CC(O)C(=O)CC=O

ion formed,atom,deprotonation enthalpy (kcal/mol)
CC(O)C(=O)[CH-]C=O,C,329.3
C[C-](O)C(=O)CC=O,C,351.5

## NNC(=S)NCF

ion formed,atom,deprotonation enthalpy (kcal/mol)
N[N-]C(=S)NCF,N,336.7
NNC(=S)[N-]CF,N,336.8
[NH-]NC(=S)NCF,N,356.1

## CCNC(=O)c1cccc(C(=O)OC)c1

ion formed,atom,deprotonation enthalpy (kcal/mol)
CC[N-]C(=O)c1cccc(C(=O)OC)c1,N,349.6